Calculated geometry (isolated molecules, Å, at the energy minimum)

13
C5H5NO2
H -2.15 0.12 0.90
C 1.51 1.36 -1.38
C -1.85 -0.90 0.69
H -2.64 -1.62 0.51
C -0.53 -1.13 0.10
C 0.38 -0.01 -0.16
H 1.07 0.91 1.70
N 1.77 1.74 -0.18
H 1.87 1.76 -2.30
O 0.67 0.29 -1.46
H -0.38 -2.01 -0.52
C 1.05 0.86 0.63
O -0.76 -1.38 1.47

Structure: c1ncc([C@@H]2CO2)o1

18
C6H10BrN
N 0.81 -0.57 1.88
C -0.34 0.33 2.01
H -0.98 0.04 2.83
C 0.17 0.27 -0.34
H 1.58 -1.37 0.09
H -1.59 -0.66 0.55
H 2.18 0.23 0.50
H -0.37 -1.48 -1.55
C 1.30 -0.40 0.50
C -0.12 -0.43 -1.62
H 0.49 -1.52 2.01
Br -2.27 1.69 0.32
C -0.10 0.16 -2.82
H 0.14 1.21 -2.92
H 0.01 1.35 2.18
H -0.32 -0.40 -3.72
H 0.43 1.30 -0.54
C -1.01 0.25 0.64

Structure: C=C[C@@H]1CNC[C@H]1Br